**Computed conformers (gas phase, atoms numbered as in the SMILES, hydrogens last, ±0.4 kJ/mol)**

CC#C[C@H](O)/C=C/C(=O)[S@](C)=O

conformer: shape | relative energy (kJ/mol)
1: C3-C4-O5-H17 -50°; C3-C4-C6-C7 -1°; C6-C7-C8-O9 1°; C7-C8-S10-C11 118° | 0.0
2: C3-C4-O5-H17 -43°; C3-C4-C6-C7 125°; C6-C7-C8-O9 -4°; C7-C8-S10-C11 116° | 0.3
3: C3-C4-O5-H17 -45°; C3-C4-C6-C7 126°; C6-C7-C8-O9 -3°; C7-C8-S10-C11 116° | 0.4
4: C3-C4-O5-H17 41°; C3-C4-C6-C7 122°; C6-C7-C8-O9 0°; C7-C8-S10-C11 118° | 1.7
5: C3-C4-O5-H17 39°; C3-C4-C6-C7 -112°; C6-C7-C8-O9 -1°; C7-C8-S10-C11 121° | 4.0

CC#C[C@H](O)/C=C/C(=O)[S@@](C)=O

1: C3-C4-O5-H17 -51°; C3-C4-C6-C7 -3°; C6-C7-C8-O9 1°; C7-C8-S10-C11 -119° | 0.0
2: C3-C4-O5-H17 -50°; C3-C4-C6-C7 -4°; C6-C7-C8-O9 1°; C7-C8-S10-C11 -119° | 0.3
3: C3-C4-O5-H17 -43°; C3-C4-C6-C7 124°; C6-C7-C8-O9 -3°; C7-C8-S10-C11 -122° | 0.7
4: C3-C4-O5-H17 -36°; C3-C4-C6-C7 126°; C6-C7-C8-O9 178°; C7-C8-S10-C11 -124° | 2.1
5: C3-C4-O5-H17 36°; C3-C4-C6-C7 -114°; C6-C7-C8-O9 -1°; C7-C8-S10-C11 -117° | 3.9

CC#C[C@H](O)/C=C\C(=O)[S@@](C)=O

1: C3-C4-O5-H17 167°; C3-C4-C6-C7 113°; C6-C7-C8-O9 -113°; C7-C8-S10-C11 -149°; hydrogen bond O5-H···O12 1.74 Å | 0.0
2: C3-C4-O5-H17 -65°; C3-C4-C6-C7 27°; C6-C7-C8-O9 -121°; C7-C8-S10-C11 -146°; hydrogen bond O5-H···O12 1.81 Å | 2.4
3: C3-C4-O5-H17 168°; C3-C4-C6-C7 -127°; C6-C7-C8-O9 140°; C7-C8-S10-C11 -127°; hydrogen bond O5-H···O12 1.91 Å | 4.8
4: C3-C4-O5-H17 -58°; C3-C4-C6-C7 84°; C6-C7-C8-O9 -1°; C7-C8-S10-C11 -116°; hydrogen bond O5-H···O9 1.86 Å | 8.2
5: C3-C4-O5-H17 163°; C3-C4-C6-C7 -166°; C6-C7-C8-O9 -15°; C7-C8-S10-C11 -118°; hydrogen bond O5-H···O9 2.05 Å | 8.4

C[C@@H]1CC[C@@H](/N=N/[C@]23CCCC[C@H]2C[C@H]2C[C@@H]2C3)CC1

1: C4-C5-N6-N7 -115°; N6-N7-C8-C9 134° | 0.0
2: C4-C5-N6-N7 -122°; N6-N7-C8-C9 -8° | 2.6
3: C4-C5-N6-N7 -117°; N6-N7-C8-C9 -132° | 4.9
4: C4-C5-N6-N7 -119°; N6-N7-C8-C9 -53° | 6.2